Conformers, computed (gas phase, atoms numbered as in the SMILES, hydrogens last, from a machine-learned potential, ±0.1 kcal/mol)

CC(=O)[C@@H]1CCC[C@]1(CS[C@H]1CCSC1)OC(=O)c1cncnn1

conformer: shape | ΔE (kcal/mol)
1: C1-C2-C4-C5 -149°; C7-C8-C9-S10 158°; C8-C9-S10-C11 76°; C9-S10-C11-C12 -82°; C7-C8-O16-C17 56° | 0.00
2: C1-C2-C4-C5 17°; C7-C8-C9-S10 56°; C8-C9-S10-C11 98°; C9-S10-C11-C12 65°; C7-C8-O16-C17 61° | 0.87
3: C1-C2-C4-C5 -148°; C7-C8-C9-S10 -172°; C8-C9-S10-C11 178°; C9-S10-C11-C12 73°; C7-C8-O16-C17 67° | 2.23
4: C1-C2-C4-C5 -144°; C7-C8-C9-S10 54°; C8-C9-S10-C11 -85°; C9-S10-C11-C12 -170°; C7-C8-O16-C17 56° | 3.72
5: C1-C2-C4-C5 20°; C7-C8-C9-S10 164°; C8-C9-S10-C11 74°; C9-S10-C11-C12 64°; C7-C8-O16-C17 -49° | 4.80

NC(=O)CC(=O)c1cccc(CO)c1

1: H15-N1-C2-O3 -170°; N1-C2-C4-C5 -61°; C2-C4-C5-O6 88°; C4-C5-C7-C8 14°; C10-C11-C12-O13 54° | 0.00
2: H15-N1-C2-O3 -8°; N1-C2-C4-C5 -62°; C2-C4-C5-O6 90°; C4-C5-C7-C8 -168°; C10-C11-C12-O13 4° | 0.40
3: H15-N1-C2-O3 -6°; N1-C2-C4-C5 -18°; C2-C4-C5-O6 9°; C4-C5-C7-C8 -3°; C10-C11-C12-O13 -45°; hydrogen bond N1-H···O6 1.93 Å | 0.43
4: H15-N1-C2-O3 -166°; N1-C2-C4-C5 -27°; C2-C4-C5-O6 16°; C4-C5-C7-C8 176°; C10-C11-C12-O13 133°; hydrogen bond N1-H···O6 1.94 Å | 0.65
5: H15-N1-C2-O3 167°; N1-C2-C4-C5 23°; C2-C4-C5-O6 -11°; C4-C5-C7-C8 -173°; C10-C11-C12-O13 176°; hydrogen bond N1-H···O6 1.93 Å | 0.87